# Vibrations (calculated, gas phase, harmonic)

## CB(C)CCCl, C4H10BCl

Harmonic vibrations (cm^-1): 23, 50, 77, 108, 217, 276, 308, 345, 461, 605, 666, 681, 722, 842, 853, 936, 964, 1034, 1110, 1140, 1199, 1216, 1325, 1328, 1343, 1365, 1425, 1461, 1469, 1472, 1481, 1503, 2969, 3008, 3014, 3066, 3074, 3075, 3091, 3118, 3120, 3148
Zero-point energy: 351 kJ/mol
Entropy at 298.15 K (vibrations below 60 cm^-1 counted as 60): 390.6 J/(mol K)
Rotational constants (GHz): 4.455, 1.443, 1.358

## CS[C@@H](CC=O)Cc1ccc(Cl)cc1, C11H13ClOS

Harmonic vibrations (cm^-1): 32, 47, 52, 77, 98, 137, 145, 159, 175, 223, 258, 264, 295, 348, 377, 402, 417, 444, 528, 630, 642, 666, 715, 733, 739, 782, 829, 844, 852, 910, 951, 960, 969, 979, 985, 996, 1036, 1090, 1112, 1118, 1122, 1175, 1196, 1213, 1239, 1270, 1313, 1322, 1339, 1354, 1364, 1385, 1418, 1439, 1453, 1473, 1486, 1491, 1531, 1621, 1647, 1777, 2934, 3025, 3039, 3047, 3058, 3068, 3094, 3139, 3150, 3174, 3188, 3210, 3212
Zero-point energy: 562 kJ/mol
Entropy at 298.15 K (vibrations below 60 cm^-1 counted as 60): 513.9 J/(mol K)
Rotational constants (GHz): 1.040, 0.267, 0.236